Isomers (calculated, isolated molecules, 298.15 K, from a machine-learned potential, ±0.9 kJ/mol)

**C11H18**

isomer: relative enthalpy (kJ/mol)
C1CC([C@H]2C[C@H]2C2CCC2)C1: 4
C1CC([C@@H]2C[C@H]2C2CCC2)C1: 0

**C6H5NO4**

C=C/C=C(/C(=O)C=O)[N+](=O)[O-]: 3
C=C/C=C(\C(=O)C=O)[N+](=O)[O-]: 0